Calculated conformers (gas phase, atoms numbered as in the SMILES, hydrogens last, ±0.004 eV):

**C=Cc1nc(C(=O)OC)cs1**

conformer	shape	relative energy (eV)
1	C1-C2-C3-N4 -179°; N4-C5-C6-O7 179°; C5-C6-O8-C9 -180°	0.000
2	C1-C2-C3-N4 0°; N4-C5-C6-O7 180°; C5-C6-O8-C9 180°	0.014
3	C1-C2-C3-N4 179°; N4-C5-C6-O7 0°; C5-C6-O8-C9 -180°	0.028
4	C1-C2-C3-N4 0°; N4-C5-C6-O7 0°; C5-C6-O8-C9 -180°	0.040

**C=Cc1nc(C(F)(F)F)cs1**

conformer	shape	relative energy (eV)
1	C1-C2-C3-N4 -180°; N4-C5-C6-F7 180°	0.000
2	C1-C2-C3-N4 0°; N4-C5-C6-F7 -60°	0.012
3	C1-C2-C3-N4 -180°; N4-C5-C6-F7 0°	0.078

**C=Cc1nc(C(N)=O)cs1**

conformer	shape	relative energy (eV)
1	C1-C2-C3-N4 -180°; N4-C5-C6-N7 0°; C5-C6-N7-H14 1°	0.000
2	C1-C2-C3-N4 0°; N4-C5-C6-N7 0°; C5-C6-N7-H14 -1°	0.019
3	C1-C2-C3-N4 2°; N4-C5-C6-N7 155°; C5-C6-N7-H14 -173°	0.318